## Calculated reaction enthalpies from bond strengths (isolated molecules, 298.15 K, bond dissociation enthalpies in kJ/mol, ±2 kJ/mol)

COC(=O)c1cc(CN)n[nH]1 + S (hydrogen sulfide) -> COC(=O)S + NCc1cc[nH]n1: ΔH 31.2 kJ/mol
  broken: C-C in COC(=O)c1cc(CN)n[nH]1 480.0, S-H in S (hydrogen sulfide) 380.5
  formed: C-S in COC(=O)S 331.8, C-H in NCc1cc[nH]n1 497.5

CC(C)(Cc1ccccc1)CC1CC1 + [H][H] (hydrogen) -> C1CC1 (cyclopropane) + CC(C)(C)Cc1ccccc1: ΔH -35.9 kJ/mol
  broken: C-C in CC(C)(Cc1ccccc1)CC1CC1 411.2, H-H in [H][H] (hydrogen) 435.4
  formed: C-H in C1CC1 (cyclopropane) 454.7, C-H in CC(C)(C)Cc1ccccc1 427.8

COC1CC1C + OO (hydrogen peroxide) -> COC1CC1O + CO (methanol): ΔH -190.7 kJ/mol
  broken: C-C in COC1CC1C 412.8, O-O in OO (hydrogen peroxide) 209.5
  formed: C-O in COC1CC1O 428.9, C-O in CO (methanol) 384.1

CCC(C)(C)C(C)(C)C + CCl (chloromethane) -> CC(C)(C)C (neopentane) + CCC(C)(C)Cl: ΔH -51.3 kJ/mol
  broken: C-C in CCC(C)(C)C(C)(C)C 323.9, C-Cl in CCl (chloromethane) 349.7
  formed: C-C in CC(C)(C)C (neopentane) 366.4, C-Cl in CCC(C)(C)Cl 358.5

Oc1cncc(-c2ccccc2)c1 + CCl (chloromethane) -> Cc1cncc(O)c1 + Clc1ccccc1 (chlorobenzene): ΔH 4.2 kJ/mol
  broken: C-C in Oc1cncc(-c2ccccc2)c1 494.2, C-Cl in CCl (chloromethane) 349.7
  formed: C-C in Cc1cncc(O)c1 434.3, C-Cl in Clc1ccccc1 (chlorobenzene) 405.4